A distorted molecule: calculated positions (nm) and forces (kJ/mol/nm, ±9); atoms in the order of the SMILES, hydrogens last

# OC/C=C/C[SiH3]

Energy above the relaxed shape: 18.4 kJ/mol

atom x y z Fx Fy Fz
O1 -0.0228 -0.0776 0.3375 -68 310 -74
C2 -0.0846 -0.0229 0.2221 -991 150 -235
C3 0.0092 0.0075 0.1097 1434 2005 3108
C4 0.0050 -0.0441 -0.0080 -1481 -2042 -2969
C5 0.0906 -0.0156 -0.1273 1378 81 1157
Si6 0.0056 0.0890 -0.2536 20 155 -607
H7 0.0282 -0.1536 0.3107 109 -191 -120
H8 -0.1662 -0.0876 0.1844 346 1 148
H9 -0.1357 0.0692 0.2556 400 -310 -30
H10 0.0910 0.0794 0.1359 -679 -581 -250
H11 -0.0788 -0.1149 -0.0287 572 413 160
H12 0.1285 -0.1094 -0.1706 -267 226 -36
H13 0.1818 0.0375 -0.0897 -545 -207 -435
H14 0.0953 0.1045 -0.3722 -208 33 214
H15 -0.1178 0.0200 -0.2966 -32 93 -2
H16 -0.0272 0.2225 -0.1982 14 -136 -29